Computed heats of reaction (gas phase, 298.15 K, from a machine-learned potential, ±0.03 eV)

| reaction | ΔH (eV) | ΔG (eV) |
| --- | --- | --- |
| CC(C)(C)C(CO)CO + C = CC(C)(C)C + OCCCO | -0.012 | -0.064 |
| CC(C)(C)C(CO)CO + C = CC + CC(C)C(CO)CO | 0.124 | 0.062 |
| CC(C)(C)C(CO)CO + ClCl = CC(C)(C)C(CO)C(O)Cl + Cl | -1.513 | -1.473 |
| CC(C)(C)C(CO)CO = CC(C)(C)C(C=O)CO + [H][H] | 0.691 | 0.315 |
| COC(=O)C1OC1C1CO1 + O = CO + O=C(O)C1OC1C1CO1 | 0.240 | 0.204 |
| COC(=O)C1OC1C1CO1 + O = COC(=O)C1OC1C(O)CO | -1.036 | -0.554 |
| COC(=O)C1OC1C1CO1 + ClCl = COC(=O)C1(Cl)OC1C1CO1 + Cl | -1.133 | -1.094 |
| COC(=O)C1OC1C1CO1 + O = COC(=O)C(O)C(O)C1CO1 | -1.106 | -0.622 |